**Computed bond dissociation enthalpies (gas phase, 298.15 K, some bonds left out, ±3 kJ/mol)**

CNc1n[nH]cc1C(=O)c1cc2c(o1)CCC(Cl)C2:

bond: radicals formed, bond dissociation enthalpy (kJ/mol)
- C-N: [CH3] (methyl radical) + [NH]c1n[nH]cc1C(=O)c1cc2c(o1)CCC(Cl)C2, 328.6
- C-N: C[NH] + O=C(c1[c]n[nH]c1)c1cc2c(o1)CCC(Cl)C2, 466.2
- C-C: CNc1[c]c[nH]n1 + O=[C]c1cc2c(o1)CCC(Cl)C2, 476.6
- C-C: CNc1n[nH]cc1[C]=O + ClC1CCc2o[c]cc2C1, 453.8
- C-Cl: CNc1n[nH]cc1C(=O)c1cc2c(o1)CC[CH]C2 + [Cl] (chlorine atom), 356.1
- C-H: [CH2]Nc1n[nH]cc1C(=O)c1cc2c(o1)CCC(Cl)C2 + [H] (hydrogen atom), 382.6
- N-H: C[N]c1n[nH]cc1C(=O)c1cc2c(o1)CCC(Cl)C2 + [H] (hydrogen atom), 405.1
- C-H: CNc1n[nH][c]c1C(=O)c1cc2c(o1)CCC(Cl)C2 + [H] (hydrogen atom), 498.0
- C-H: CNc1n[nH]cc1C(=O)c1[c]c2c(o1)CCC(Cl)C2 + [H] (hydrogen atom), 505.3
- C-H: CNc1n[nH]cc1C(=O)c1cc2c(o1)[CH]CC(Cl)C2 + [H] (hydrogen atom), 346.5
- C-H: CNc1n[nH]cc1C(=O)c1cc2c(o1)C[CH]C(Cl)C2 + [H] (hydrogen atom), 413.0
- C-H: CNc1n[nH]cc1C(=O)c1cc2c(o1)CC[C](Cl)C2 + [H] (hydrogen atom), 404.3
- C-H: CNc1n[nH]cc1C(=O)c1cc2c(o1)CCC(Cl)[CH]2 + [H] (hydrogen atom), 378.0

C=CC(=O)C(=O)c1ccccc1:

- C-C: [CH]=C (vinyl radical) + O=[C]C(=O)c1ccccc1, 387.7
- C-C: C=C[C]=O + O=[C]c1ccccc1, 300.8
- C-C: C=CC(=O)[C]=O + [c]1ccccc1 (phenyl radical), 400.7
- C-H: [CH]=CC(=O)C(=O)c1ccccc1 + [H] (hydrogen atom), 464.3
- C-H: C=[C]C(=O)C(=O)c1ccccc1 + [H] (hydrogen atom), 449.4
- C-H: C=CC(=O)C(=O)c1[c]cccc1 + [H] (hydrogen atom), 470.4
- C-H: C=CC(=O)C(=O)c1c[c]ccc1 + [H] (hydrogen atom), 472.2
- C-H: C=CC(=O)C(=O)c1cc[c]cc1 + [H] (hydrogen atom), 471.8